Calculated bond lengths and angles (isolated molecules, atoms numbered as in the SMILES, hydrogens last):

**Cc1ccc(/C=C/C=C/c2ccc(C)cc2)cc1**

bond     length (Å)
C1-C2    1.502
C2:C3    1.392
C3:C4    1.389
C4:C5    1.398
C5-C6    1.461
C6=C7    1.347
C7-C8    1.443
C8=C9    1.347
C9-C10   1.461
C10:C11  1.397
C11:C12  1.390
C12:C13  1.392
C13-C14  1.502
C13:C15  1.398
C15:C16  1.385
C5:C17   1.401
C17:C18  1.385
C18:C2   1.397
C16:C10  1.401
C1-H19   1.091
C1-H20   1.088
C1-H21   1.089
C3-H22   1.083
C4-H23   1.083
C6-H24   1.086
C7-H25   1.084
C8-H26   1.084
C9-H27   1.086
C11-H28  1.083
C12-H29  1.082
C14-H30  1.088
C14-H31  1.091
C14-H32  1.089
C15-H33  1.083
C16-H34  1.081
C17-H35  1.081
C18-H36  1.083

angle       value (degrees)
C1-C2-C3    121.1
C1-C2-C18   121.0
C3-C2-C18   117.9
C2-C3-C4    120.9
C3-C4-C5    121.3
C4-C5-C6    119.0
C4-C5-C17   117.6
C6-C5-C17   123.4
C5-C6-C7    126.9
C6-C7-C8    123.0
C7-C8-C9    123.3
C8-C9-C10   126.7
C9-C10-C11  119.1
C9-C10-C16  123.3

**Cc1ccc(/C=C\C=C\c2ccc(C)cc2)cc1**

bond     length (Å)
C1-C2    1.502
C2:C3    1.395
C3:C4    1.388
C4:C5    1.399
C5-C6    1.468
C6=C7    1.348
C7-C8    1.446
C8=C9    1.347
C9-C10   1.461
C10:C11  1.402
C11:C12  1.384
C12:C13  1.399
C13-C14  1.502
C13:C15  1.391
C15:C16  1.390
C5:C17   1.398
C17:C18  1.389
C18:C2   1.394
C16:C10  1.397
C1-H19   1.088
C1-H20   1.091
C1-H21   1.089
C3-H22   1.083
C4-H23   1.081
C6-H24   1.084
C7-H25   1.085
C8-H26   1.082
C9-H27   1.086
C11-H28  1.081
C12-H29  1.083
C14-H30  1.090
C14-H31  1.090
C14-H32  1.088
C15-H33  1.082
C16-H34  1.083
C17-H35  1.082
C18-H36  1.082

angle       value (degrees)
C1-C2-C3    120.8
C1-C2-C18   121.2
C3-C2-C18   117.9
C2-C3-C4    121.3
C3-C4-C5    120.8
C4-C5-C6    122.9
C4-C5-C17   117.8
C6-C5-C17   119.3
C5-C6-C7    127.4
C6-C7-C8    126.8
C7-C8-C9    122.3
C8-C9-C10   126.7
C9-C10-C11  123.3
C9-C10-C16  119.0